Geometry, computed (gas phase, Å, at the energy minimum)

CC[C@H]1CN1c1ccco1, C8H11NO:

21
C8H11NO
C 1.7297 -0.6816 -2.8267
C 0.4384 -0.6907 -1.0081
H -1.2287 0.8838 2.8980
H -0.5216 -0.4732 -2.9337
C -1.3758 0.7986 1.8189
H -1.3190 -2.0117 1.4514
C -0.2855 -0.0581 1.2460
H -1.5506 2.0892 0.1005
H 0.4950 -2.1135 1.1755
H 3.5614 -0.9323 -1.5741
H -2.1916 2.7967 1.5859
C 0.3778 -0.5921 -2.3582
O 1.7356 -0.8368 -0.5981
H 2.0748 -0.6432 -3.8444
H -0.4501 2.6957 1.3373
H -2.3301 0.2946 1.6594
N -0.5833 -0.6663 -0.0615
C 2.5037 -0.8280 -1.7267
H 0.7260 0.3164 1.3584
C -1.3958 2.1779 1.1751
C -0.4105 -1.5254 1.1252

Rotational constants (GHz): 2.951, 0.805, 0.742

CCN1CC1, C4H9N:

14
C4H9N
H 0.7780 -0.7314 -1.5422
C -0.5538 -0.1108 1.4256
C 0.4845 -0.0051 -0.7830
H 0.1455 0.6818 1.6658
H 0.6635 1.7133 -2.0757
H 1.0947 -1.5486 1.1951
N -0.5228 -0.6315 0.0631
H -0.3826 1.9642 -0.6761
H -1.5316 -0.0220 1.8748
H -0.5459 -2.3394 1.3798
H -0.9522 0.9925 -2.0330
H 1.3847 0.2447 -0.2019
C -0.0790 1.2419 -1.4336
C 0.0171 -1.4496 1.1413

Rotational constants (GHz): 12.646, 3.469, 3.089

CC[N@]1C[C@H]1C(C)=O, C6H11NO:

19
C6H11NO
H 0.1774 -1.1113 2.1313
H -1.2142 -1.0882 -0.6504
H 0.2025 0.5319 -2.3410
H -1.9462 2.0836 2.1341
C -1.1431 1.5390 1.6485
N 0.6278 -0.2649 0.2029
H 0.9098 -1.6729 -1.3513
C -1.7314 0.4696 0.7704
H 1.6946 1.2611 -1.7446
C 0.1382 -1.3145 1.0703
H 0.3275 -2.3412 0.7803
C -0.8052 -0.5511 0.1986
H 1.7576 -0.0021 -2.9804
C 1.2416 0.3309 -2.0818
O -2.9149 0.4191 0.5086
C 1.3263 -0.7206 -0.9949
H -0.5520 2.2138 1.0299
H -0.4612 1.1194 2.3861
H 2.3649 -0.9017 -0.7165

Rotational constants (GHz): 3.414, 1.268, 1.177

CC[N@]1C[C@@H]1C(C)=O, C6H11NO:

19
C6H11NO
H -0.2447 1.6866 -2.7529
H 0.9938 -0.4681 2.5077
H -0.5296 1.6516 0.9096
H 0.3611 1.9361 2.4009
C 0.2084 0.1522 -1.3385
H -1.0873 0.9178 2.4159
C -0.3762 -0.9679 -0.5398
C -0.2029 1.1906 1.8426
H 0.2228 -3.0145 0.0883
C 0.6520 -0.0300 1.5696
O 1.3807 0.4611 -1.2679
H -1.1909 0.1902 -2.9523
N -0.1485 -1.0662 0.9185
H 1.5984 -1.8049 -0.1318
H -1.5799 1.2856 -1.6386
H 1.5321 0.2433 0.9835
C -0.7572 0.8847 -2.2317
C 0.5439 -1.9837 0.0451
H -1.3759 -1.2648 -0.8283

Rotational constants (GHz): 2.751, 1.730, 1.400

CC[N@]1C[C@@H]1C(F)(F)F, C5H8F3N:

17
C5H8F3N
F 1.0575 1.7380 -1.1301
C -1.1100 0.8930 0.4712
F 1.6168 2.8862 0.6026
C -0.8577 -2.1347 -0.6877
C 1.3515 1.6471 0.1718
H -0.9948 -2.7842 0.1741
H -1.2526 1.1566 -0.5698
H -0.5399 -2.7387 -1.5360
H 0.3347 -0.4466 -1.2767
F 2.4893 0.9457 0.2676
H 1.1228 -1.5111 -0.1129
N -0.2907 -0.2759 0.7573
H 0.4151 1.2738 2.0554
H -1.8201 -1.6858 -0.9326
C 0.2638 1.0419 1.0099
C 0.1693 -1.0614 -0.3879
H -1.9550 1.0561 1.1237

Rotational constants (GHz): 3.110, 1.072, 0.977

CC[N@]1C[C@H]1C1CC1, C7H13N:

21
C7H13N
H 3.0143 -0.8308 1.4158
H 1.3150 0.7636 2.2844
H -0.3814 -2.0158 1.5292
H 1.8210 -1.3986 0.1466
N -0.5930 -0.7165 -0.1798
C -1.2284 0.7359 -2.0339
C -0.9600 -1.1826 1.1552
C 2.1765 -0.5976 0.7770
C -1.7091 -0.2596 -0.9973
H -2.0504 1.0580 -2.6716
H -0.4576 0.2881 -2.6588
H -0.9362 1.0022 1.0791
H 1.6640 0.8841 -0.7796
C -0.2954 0.1314 0.9671
H -2.4943 0.1934 -0.3747
H -0.8057 1.6175 -1.5516
C 2.0817 0.7934 0.2123
H -2.0144 -1.1875 1.4048
H 2.8559 1.5034 0.4596
H -2.1437 -1.1347 -1.4826
C 1.1412 0.3528 1.2988

Rotational constants (GHz): 3.312, 1.525, 1.207